Computed enthalpies of isomers (isolated molecules, 298.15 K, machine-learned potential, ±0.01 eV)

C6H8BF3O3

isomer: ΔH relative to the lowest isomer listed (eV)
O=C1[C@H](B(O)O)CC[C@H]1C(F)(F)F: 0.000
O=C1[C@H](B(O)O)CC[C@@H]1C(F)(F)F: 0.013

C8H11NO4

CC[C@H]1C(=O)NC(=O)[C@H]1CC(=O)O: 0.121
CC[C@H]1C(=O)NC(=O)[C@@H]1CC(=O)O: 0.000